## Calculated deprotonation enthalpies (gas phase, 298.15 K, ±0.6 kcal/mol)

### CC(=O)Nc1conn1

| ion formed | atom | deprotonation enthalpy (kcal/mol) |
| --- | --- | --- |
| CC(=O)[N-]c1conn1 | N | 338.4 |
| [CH2-]C(=O)Nc1conn1 | C | 360.7 |

### CC(=O)Nc1csc(CC(=O)C2CNc3cnncc3C2)c1

| ion formed | atom | deprotonation enthalpy (kcal/mol) |
| --- | --- | --- |
| CC(=O)Nc1csc([CH-]C(=O)C2CNc3cnncc3C2)c1 | C | 335.7 |
| CC(=O)Nc1csc(CC(=O)C2C[N-]c3cnncc3C2)c1 | N | 336.1 |
| CC(=O)[N-]c1csc(CC(=O)C2CNc3cnncc3C2)c1 | N | 344.0 |
| CC(=O)Nc1csc(CC(=O)[C-]2CNc3cnncc3C2)c1 | C | 345.3 |
| [CH2-]C(=O)Nc1csc(CC(=O)C2CNc3cnncc3C2)c1 | C | 363.8 |

### CC(=O)Nc1n[nH]cc1OC(F)(F)F

| ion formed | atom | deprotonation enthalpy (kcal/mol) |
| --- | --- | --- |
| CC(=O)Nc1n[n-]cc1OC(F)(F)F | N | 332.5 |
| CC(=O)[N-]c1n[nH]cc1OC(F)(F)F | N | 347.3 |
| [CH2-]C(=O)Nc1n[nH]cc1OC(F)(F)F | C | 368.0 |